# Electron affinities of radicals (computed, isolated molecules, 298.15 K, ±0.5 kcal/mol)

radical: anion | electron affinity (kcal/mol)
[O]CCC1CC1C(F)F: [O-]CCC1CC1C(F)F | 50.6